## Conformers (calculated, gas phase, atoms numbered as in the SMILES, hydrogens last, from a machine-learned potential, ±0.4 kJ/mol)

### COCSc1oc(N[C@@H](C)O)cc1/C=C\c1ccccc1/C=N\O

conformer: shape, relative energy (kJ/mol)
- 1: C1-O2-C3-S4 73°; O2-C3-S4-C5 68°; C3-S4-C5-O6 83°; O6-C7-N8-C9 -19°; C7-N8-C9-C10 -180°, 0.0
- 2: C1-O2-C3-S4 -67°; O2-C3-S4-C5 -61°; C3-S4-C5-O6 94°; O6-C7-N8-C9 -170°; C7-N8-C9-C10 75°, 2.9
- 3: C1-O2-C3-S4 -67°; O2-C3-S4-C5 -62°; C3-S4-C5-O6 90°; O6-C7-N8-C9 -41°; C7-N8-C9-C10 87°, 11.9

### COC[Si](C)(C)C#Cc1nc(C)no1

- 1: C1-O2-C3-Si4 180°; O2-C3-Si4-C5 -63°, 0.0
- 2: C1-O2-C3-Si4 -179°; O2-C3-Si4-C5 -63°, 0.1
- 3: C1-O2-C3-Si4 -177°; O2-C3-Si4-C5 -176°, 3.2
- 4: C1-O2-C3-Si4 -177°; O2-C3-Si4-C5 -175°, 3.5
- 5: C1-O2-C3-Si4 -85°; O2-C3-Si4-C5 -168°, 9.4

### COC[Si](C)(C)[C@@]12CCCS[C@H]1CCN2

- 1: C1-O2-C3-Si4 172°; O2-C3-Si4-C5 50°; C3-Si4-C7-C8 -92°; Si4 on C7 axial; N15 on C7 equatorial; C13 on C12 equatorial, 0.0
- 2: C1-O2-C3-Si4 -180°; O2-C3-Si4-C5 54°; C3-Si4-C7-C8 -157°; Si4 on C7 axial; N15 on C7 equatorial; C13 on C12 equatorial, 5.7
- 3: C1-O2-C3-Si4 171°; O2-C3-Si4-C5 165°; C3-Si4-C7-C8 -94°; Si4 on C7 axial; N15 on C7 equatorial; C13 on C12 equatorial, 6.9
- 4: C1-O2-C3-Si4 178°; O2-C3-Si4-C5 -176°; C3-Si4-C7-C8 27°; Si4 on C7 axial; N15 on C7 equatorial; C13 on C12 equatorial, 7.9
- 5: C1-O2-C3-Si4 -178°; O2-C3-Si4-C5 164°; C3-Si4-C7-C8 42°; Si4 on C7 axial; N15 on C7 equatorial; C13 on C12 equatorial, 8.6

### COC[Si](C)(C)[C@@H]1C[C@@H](NN)[C@@H](C(F)(F)F)C[C@H](CC(C)C)N1

- 1: C1-O2-C3-Si4 -178°; O2-C3-Si4-C5 80°; C3-Si4-C7-C8 89°; C8-C9-N10-N11 -68°; C9-N10-N11-H40 30°, 0.0
- 2: C1-O2-C3-Si4 -179°; O2-C3-Si4-C5 64°; C3-Si4-C7-C8 -178°; C8-C9-N10-N11 68°; C9-N10-N11-H40 96°, 2.8
- 3: C1-O2-C3-Si4 -178°; O2-C3-Si4-C5 174°; C3-Si4-C7-C8 -169°; C8-C9-N10-N11 -140°; C9-N10-N11-H40 176°, 3.4
- 4: C1-O2-C3-Si4 -177°; O2-C3-Si4-C5 177°; C3-Si4-C7-C8 57°; C8-C9-N10-N11 43°; C9-N10-N11-H40 -150°, 11.6
- 5: C1-O2-C3-Si4 179°; O2-C3-Si4-C5 -61°; C3-Si4-C7-C8 -170°; C8-C9-N10-N11 69°; C9-N10-N11-H40 96°, 16.2

### COC[Si](C)(C)[C@@H]1C[C@@H](NN)[C@H](C(F)(F)F)C[C@@H](CC(C)C)N1

- 1: C1-O2-C3-Si4 180°; O2-C3-Si4-C5 -70°; C3-Si4-C7-C8 55°; C8-C9-N10-N11 -57°; C9-N10-N11-H40 91°; hydrogen bond N23-H···O2 2.25 Å, 0.0
- 2: C1-O2-C3-Si4 80°; O2-C3-Si4-C5 -77°; C3-Si4-C7-C8 60°; C8-C9-N10-N11 73°; C9-N10-N11-H40 96°; hydrogen bond N23-H···O2 2.28 Å, 9.5
- 3: C1-O2-C3-Si4 175°; O2-C3-Si4-C5 159°; C3-Si4-C7-C8 -174°; C8-C9-N10-N11 -59°; C9-N10-N11-H40 93°, 11.6
- 4: C1-O2-C3-Si4 -178°; O2-C3-Si4-C5 61°; C3-Si4-C7-C8 60°; C8-C9-N10-N11 -70°; C9-N10-N11-H40 33°, 13.1
- 5: C1-O2-C3-Si4 -77°; O2-C3-Si4-C5 83°; C3-Si4-C7-C8 -65°; C8-C9-N10-N11 70°; C9-N10-N11-H40 -144°, 17.2

### COC[Si](C)(C)[C@@H]1C[C@H](NN)[C@@H](C(F)(F)F)C[C@@H](CC(C)C)N1

- 1: C1-O2-C3-Si4 179°; O2-C3-Si4-C5 59°; C3-Si4-C7-C8 57°; C8-C9-N10-N11 -75°; C9-N10-N11-H40 146°, 0.0
- 2: C1-O2-C3-Si4 -180°; O2-C3-Si4-C5 -62°; C3-Si4-C7-C8 59°; C8-C9-N10-N11 -75°; C9-N10-N11-H40 146°; hydrogen bond N23-H···O2 2.22 Å, 1.6
- 3: C1-O2-C3-Si4 180°; O2-C3-Si4-C5 -60°; C3-Si4-C7-C8 -72°; C8-C9-N10-N11 70°; C9-N10-N11-H40 30°, 7.8
- 4: C1-O2-C3-Si4 78°; O2-C3-Si4-C5 -74°; C3-Si4-C7-C8 -74°; C8-C9-N10-N11 -69°; C9-N10-N11-H40 146°, 9.0
- 5: C1-O2-C3-Si4 -178°; O2-C3-Si4-C5 63°; C3-Si4-C7-C8 55°; C8-C9-N10-N11 73°; C9-N10-N11-H40 31°, 10.2